**Calculated vibrations (isolated molecules, harmonic)**

O=C(Nc1cnnnc1)c1ccc2c(c1)[C@H]1CCCC[C@@H]1S2, C16H16N4OS:

Vibrational wavenumbers, cm⁻¹: 20, 31, 47, 69, 77, 103, 137, 144, 183, 200, 211, 258, 278, 319, 339, 342, 351, 378, 384, 428, 440, 472, 484, 502, 516, 531, 553, 569, 630, 651, 666, 721, 744, 764, 767, 778, 808, 836, 842, 852, 883, 898, 915, 923, 938, 954, 960, 963, 965, 970, 1015, 1062, 1067, 1077, 1080, 1088, 1115, 1125, 1133, 1146, 1175, 1210, 1212, 1227, 1235, 1257, 1267, 1300, 1303, 1306, 1312, 1330, 1334, 1364, 1375, 1382, 1384, 1391, 1391, 1410, 1458, 1491, 1492, 1494, 1497, 1507, 1527, 1604, 1606, 1608, 1647, 1753, 2967, 3017, 3025, 3029, 3032, 3038, 3081, 3085, 3088, 3093, 3159, 3175, 3197, 3202, 3261, 3624
Zero-point energy: 8.222 eV
Entropy at 298.15 K (vibrations below 60 cm^-1 counted as 60): 573.5 J/(mol K)
Rotational constants (GHz): 0.809, 0.096, 0.087

CN(CCCC[C@H]1CC[C@H]2NSC[C@@H]2C1)[C@@H]1CN(C#N)[C@@H](Br)[C@@H]1Cl, C17H28BrClN4S:

Vibrational wavenumbers, cm⁻¹: 6, 14, 16, 36, 46, 51, 55, 86, 92, 115, 117, 127, 146, 160, 165, 192, 227, 233, 240, 259, 272, 286, 299, 308, 323, 332, 341, 371, 414, 436, 466, 487, 503, 505, 513, 564, 576, 592, 616, 627, 650, 668, 710, 736, 740, 776, 782, 813, 839, 859, 865, 876, 894, 914, 934, 947, 958, 963, 998, 1011, 1023, 1042, 1044, 1060, 1078, 1083, 1088, 1091, 1109, 1116, 1120, 1134, 1147, 1156, 1158, 1168, 1187, 1194, 1199, 1215, 1222, 1240, 1246, 1250, 1265, 1266, 1275, 1278, 1291, 1303, 1314, 1318, 1322, 1336, 1340, 1342, 1350, 1365, 1369, 1377, 1387, 1389, 1397, 1403, 1406, 1416, 1424, 1425, 1440, 1470, 1486, 1490, 1494, 1497, 1498, 1501, 1507, 1511, 1515, 1526, 1529, 2286, 2934, 3003, 3009, 3011, 3012, 3015, 3020, 3022, 3026, 3030, 3034, 3048, 3053, 3059, 3061, 3064, 3067, 3076, 3080, 3084, 3088, 3090, 3121, 3128, 3147, 3158, 3168, 3464
Zero-point energy: 12.132 eV
Entropy at 298.15 K (vibrations below 60 cm^-1 counted as 60): 711.4 J/(mol K)
Rotational constants (GHz): 0.306, 0.063, 0.057

CN(CCCC[C@H]1CC[C@@H]2NSC[C@H]2C1)[C@H]1CN(C#N)[C@H](Br)[C@@H]1Cl, C17H28BrClN4S:

Vibrational wavenumbers, cm⁻¹: 10, 13, 24, 35, 55, 61, 66, 80, 118, 120, 130, 144, 152, 164, 169, 202, 224, 237, 252, 276, 288, 308, 320, 334, 341, 349, 378, 382, 404, 434, 437, 465, 492, 498, 518, 535, 556, 565, 585, 619, 624, 699, 711, 738, 744, 786, 830, 843, 850, 875, 886, 889, 896, 922, 932, 940, 966, 971, 996, 1011, 1027, 1042, 1061, 1071, 1077, 1079, 1087, 1102, 1112, 1120, 1125, 1135, 1145, 1151, 1166, 1171, 1178, 1193, 1208, 1209, 1228, 1233, 1247, 1252, 1257, 1266, 1268, 1283, 1291, 1300, 1310, 1315, 1327, 1328, 1331, 1342, 1347, 1357, 1370, 1377, 1380, 1384, 1387, 1394, 1401, 1407, 1410, 1426, 1434, 1464, 1485, 1487, 1494, 1498, 1498, 1503, 1504, 1508, 1509, 1514, 1519, 2288, 2938, 2948, 2968, 2989, 2991, 3007, 3011, 3013, 3018, 3024, 3033, 3040, 3055, 3058, 3061, 3067, 3072, 3078, 3083, 3090, 3092, 3100, 3103, 3120, 3140, 3148, 3164, 3463
Zero-point energy: 12.132 eV
Entropy at 298.15 K (vibrations below 60 cm^-1 counted as 60): 703.1 J/(mol K)
Rotational constants (GHz): 0.397, 0.052, 0.051

O=C[C@]1(Cl)CC[C@H](Br)SC[C@H]1C#Cc1ccc2cc(Br)ccc2c1, C19H15Br2ClOS:

Vibrational wavenumbers, cm⁻¹: 1, 12, 19, 37, 49, 70, 77, 105, 117, 140, 166, 179, 179, 193, 204, 234, 236, 255, 270, 282, 318, 330, 349, 380, 395, 414, 429, 432, 443, 478, 492, 517, 541, 558, 582, 598, 620, 651, 660, 665, 724, 731, 770, 771, 802, 811, 818, 826, 860, 884, 898, 910, 915, 956, 964, 978, 985, 986, 1001, 1046, 1056, 1066, 1087, 1145, 1152, 1157, 1172, 1184, 1187, 1218, 1227, 1234, 1266, 1286, 1293, 1296, 1325, 1336, 1352, 1357, 1382, 1391, 1395, 1405, 1406, 1432, 1462, 1482, 1500, 1501, 1531, 1609, 1632, 1671, 1780, 2302, 2953, 3049, 3053, 3057, 3078, 3096, 3107, 3121, 3133, 3182, 3183, 3186, 3197, 3205, 3213
Zero-point energy: 7.836 eV
Entropy at 298.15 K (vibrations below 60 cm^-1 counted as 60): 673.3 J/(mol K)
Rotational constants (GHz): 0.273, 0.042, 0.038